# Computed reaction enthalpies from bond strengths (gas phase, 298.15 K, bond dissociation enthalpies in kcal/mol, ±0.5 kcal/mol)

Cc1csc(C#N)n1 + OO -> N#Cc1nc(CO)cs1 + O; broken C-H in Cc1csc(C#N)n1 91.8, O-O in OO 50.1; formed C-O in N#Cc1nc(CO)cs1 83.1, H-O in O 118.6; ΔH 141.9 - 201.7 = -59.8 kcal/mol

NC(=O)COC(=O)CC(F)(F)F + O -> NC(=O)O + COC(=O)CC(F)(F)F; broken C-C in NC(=O)COC(=O)CC(F)(F)F 86.5, O-H in O 118.6; formed C-O in NC(=O)O 109.2, C-H in COC(=O)CC(F)(F)F 100.0; ΔH 205.1 - 209.2 = -4.1 kcal/mol

CSc1ccccn1 + CCl -> C + CSc1cc(Cl)ccn1; broken H-C in CSc1ccccn1 112.0, C-Cl in CCl 83.6; formed H-C in C 104.7, C-Cl in CSc1cc(Cl)ccn1 96.1; ΔH 195.6 - 200.8 = -5.2 kcal/mol